Calculated positions (Å), displacements from the relaxed shape (Å), forces (kcal/mol/Å, ±0.2) and work on the way back, half of force times distance (kcal/mol), distorted molecules. Atoms in the order of the SMILES, hydrogens last

CO[P@](=O)(O)OCC(C)C

Positions:
C1 3.930 -0.407 -0.144
O2 2.511 -0.554 0.244
P3 1.726 0.721 0.411
O4 1.915 1.772 -0.760
O5 2.089 1.347 1.808
O6 0.228 0.216 0.750
C7 -0.486 -0.207 -0.352
C8 -1.950 -0.542 0.116
C9 -2.767 -1.198 -0.998
C10 -2.501 0.738 0.585
H11 4.206 -1.528 -0.390
H12 3.967 0.106 -1.094
H13 4.502 0.007 0.561
H14 2.154 2.323 1.815
H15 0.006 -1.247 -0.761
H16 -0.575 0.470 -1.199
H17 -1.872 -1.227 0.978
H18 -3.732 -1.356 -0.663
H19 -2.232 -2.117 -1.381
H20 -2.791 -0.518 -1.897
H21 -2.699 1.405 -0.173
H22 -3.613 0.538 1.001
H23 -2.004 1.249 1.392

Displacements:
C1 0.041 0.039 0.036
O2 -0.019 -0.009 -0.019
P3 0.019 -0.066 0.004
O4 0.073 0.038 -0.065
O5 -0.072 -0.006 -0.004
O6 -0.041 -0.034 0.036
C7 0.032 0.066 0.023
C8 -0.029 -0.004 -0.010
C9 -0.046 0.011 -0.015
C10 0.089 -0.008 -0.008
H11 -0.030 -0.067 -0.051
H12 0.026 -0.015 0.012
H13 0.006 -0.027 -0.025
H14 -0.011 0.009 0.012
H15 0.056 -0.054 -0.034
H16 -0.050 0.012 -0.013
H17 -0.033 -0.002 0.006
H18 -0.002 0.079 -0.018
H19 0.024 0.023 -0.075
H20 0.009 0.033 -0.047
H21 -0.003 -0.038 0.069
H22 -0.028 -0.003 0.014
H23 0.003 0.014 0.022

Forces:
C1 -57.2 -113.3 -90.3
O2 47.9 -34.2 3.2
P3 -43.2 141.4 -73.0
O4 -19.7 -86.3 90.9
O5 11.1 13.4 10.9
O6 51.1 28.3 -1.6
C7 -33.9 -108.9 -40.4
C8 48.0 -13.4 -4.2
C9 72.9 16.7 -40.9
C10 -96.7 -19.3 64.5
H11 -3.8 54.9 18.9
H12 -0.6 9.5 0.6
H13 43.8 34.6 66.6
H14 -2.8 -23.0 -7.4
H15 -23.6 55.1 17.0
H16 11.8 10.4 4.9
H17 1.4 2.3 -8.7
H18 -44.1 -15.7 10.2
H19 -20.7 16.0 15.3
H20 -3.9 -10.9 20.5
H21 -0.9 36.7 -45.5
H22 51.5 8.5 -14.9
H23 11.6 -3.1 3.4

Work:
C1 5.0
O2 0.3
P3 5.2
O4 5.3
O5 0.5
O6 1.6
C7 4.6
C8 0.6
C9 1.3
C10 4.5
H11 2.3
H12 0.1
H13 1.2
H14 0.1
H15 2.4
H16 0.3
H17 0.1
H18 0.7
H19 0.6
H20 0.7
H21 2.3
H22 0.8
H23 0.0

Sum of the work: 40.4 kcal/mol. Energy above the relaxed shape: 42.4 kcal/mol

O=NCC[SiH3]

Positions:
O1 0.352 -2.003 -2.038
N2 -0.486 -2.248 -1.146
C3 -0.604 -0.953 -0.039
C4 0.280 0.308 -0.426
Si5 0.274 1.592 0.945
H6 -1.608 -0.731 0.104
H7 -0.140 -1.432 0.764
H8 1.450 -0.157 -0.489
H9 -0.111 0.570 -1.292
H10 -1.126 1.913 1.055
H11 0.583 0.971 2.071
H12 1.121 2.642 0.513

Displacements:
O1 0.132 -0.037 -0.009
N2 -0.023 -0.061 -0.085
C3 -0.115 0.117 0.027
C4 -0.049 0.158 -0.007
Si5 0.058 0.100 0.064
H6 -0.053 0.122 0.053
H7 0.034 0.112 -0.102
H8 0.075 -0.026 0.065
H9 -0.110 0.017 0.086
H10 0.063 -0.006 0.011
H11 -0.119 -0.010 -0.108
H12 0.091 -0.015 0.027

Forces:
O1 -56.2 -16.7 59.5
N2 48.3 61.0 -31.0
C3 70.3 0.7 -59.8
C4 77.4 -105.5 99.7
Si5 -37.1 -1.7 -85.4
H6 -43.0 2.2 4.3
H7 4.6 -19.8 37.1
H8 -72.4 33.9 -8.2
H9 -22.1 41.9 -99.0
H10 -15.4 16.3 3.8
H11 30.2 -37.0 78.8
H12 15.3 24.7 0.2

Work:
O1 3.7
N2 1.1
C3 4.8
C4 10.6
Si5 3.9
H6 -1.4
H7 2.9
H8 3.4
H9 2.7
H10 0.5
H11 5.9
H12 -0.5

Sum of the work: 37.6 kcal/mol. Energy above the relaxed shape: 39.6 kcal/mol